Proton affinities, calculated (isolated molecules, 298.15 K, machine-learned potential, ±0.02 eV)

N=C(N)Cc1ccc(N)cc1

ion formed: atom | proton affinity (eV)
NC(=[NH2+])Cc1ccc(N)cc1: N | 10.470
N=C(N)Cc1ccc([NH3+])cc1: N | 9.234

NC(=O)c1ccc2c(N)c[nH]c2c1

NC(=[OH+])c1ccc2c(N)c[nH]c2c1: O | 9.598
NC(=O)c1ccc2c([NH3+])c[nH]c2c1: N | 9.254

C=CCC(=O)c1cccc(-c2ccccc2)c1

C=CCC(=[OH+])c1cccc(-c2ccccc2)c1: O | 9.205

OCCCc1cccc(Cl)c1

[OH2+]CCCc1cccc(Cl)c1: O | 8.520

CS(=O)(=O)c1c(F)cnc(C(=O)Nc2ccccn2)c1C(N)=O

CS(=O)(=O)c1c(F)cnc(C(=O)Nc2cccc[nH+]2)c1C(N)=O: N | 10.002
CS(=O)(=O)c1c(F)cnc(C(=[OH+])Nc2ccccn2)c1C(N)=O: O | 9.802
CS(=O)(=O)c1c(F)c[nH+]c(C(=O)Nc2ccccn2)c1C(N)=O: N | 9.315

CN(CB(O)O)[N+](=O)[O-]

C[NH+](CB(O)O)[N+](=O)[O-]: N | 8.644

C=Cc1cccc(OCO)c1

C=Cc1cccc([OH+]CO)c1: O | 8.238

CCOC(Oc1nccc(Cl)n1)c1c(F)ccc(F)c1O

CCOC(Oc1nc(Cl)cc[nH+]1)c1c(F)ccc(F)c1O: N | 9.582
CCOC(Oc1nccc(Cl)[nH+]1)c1c(F)ccc(F)c1O: N | 9.414
CC[OH+]C(Oc1nccc(Cl)n1)c1c(F)ccc(F)c1O: O | 9.038